## Calculated bond lengths and angles (gas phase, atoms numbered as in the SMILES, hydrogens last)

### Clc1ccc(Br)nn1

bond	length (Å)
Cl1-C2	1.720
C2:C3	1.400
C3:C4	1.371
C4:C5	1.400
C5-Br6	1.881
C5:N7	1.315
N7:N8	1.342
N8:C2	1.316

angle	value (degrees)
Cl1-C2-C3	119.1
Cl1-C2-N8	116.2
C3-C2-N8	124.7
C2-C3-C4	116.4
C3-C4-C5	116.3
C4-C5-Br6	119.2
C4-C5-N7	124.7
Br6-C5-N7	116.0
C5-N7-N8	119.0
N7-N8-C2	118.8

### CC(=O)CC(=O)SCN

bond	length (Å)
C1-C2	1.501
C2=O3	1.208
C2-C4	1.527
C4-C5	1.517
C5=O6	1.212
C5-S7	1.758
S7-C8	1.841
C8-N9	1.430

angle	value (degrees)
C1-C2-O3	123.3
C1-C2-C4	116.6
O3-C2-C4	120.2
C2-C4-C5	109.7
C4-C5-O6	122.8
C4-C5-S7	113.8
O6-C5-S7	123.4
C5-S7-C8	98.3
S7-C8-N9	116.7

### N#C[C@H](N)Cc1cccs1

bond	length (Å)
N1#C2	1.157
C2-C3	1.481
C3-N4	1.452
C3-C5	1.537
C5-C6	1.497
C6:C7	1.369
C7:C8	1.421
C8:C9	1.365
C9:S10	1.711
S10:C6	1.722

angle	value (degrees)
N1-C2-C3	179.3
C2-C3-N4	113.7
C2-C3-C5	109.9
N4-C3-C5	110.4
C3-C5-C6	113.3
C5-C6-C7	127.9
C5-C6-S10	121.4
C7-C6-S10	110.7
C6-C7-C8	113.0
C7-C8-C9	112.4
C8-C9-S10	111.5
C9-S10-C6	92.4

### CCO[C@]1(NC)CC[C@H]2[C@@H](C1)SCC[C@@H]2N(C)COC

bond	length (Å)
C1-C2	1.510
C2-O3	1.420
O3-C4	1.416
C4-N5	1.458
N5-C6	1.455
C4-C7	1.527
C7-C8	1.521
C8-C9	1.525
C9-C10	1.532
C10-C11	1.529
C10-S12	1.819
S12-C13	1.827
C13-C14	1.533
C14-C15	1.531
C15-N16	1.466
N16-C17	1.454
N16-C18	1.419
C18-O19	1.428
O19-C20	1.407
C11-C4	1.527
C15-C9	1.540

angle	value (degrees)
C1-C2-O3	107.1
C2-O3-C4	116.6
O3-C4-N5	107.0
O3-C4-C7	112.5
O3-C4-C11	103.9
N5-C4-C7	110.7
N5-C4-C11	112.9
C7-C4-C11	109.6
C4-N5-C6	117.7
C4-C7-C8	110.7
C7-C8-C9	111.9
C8-C9-C10	111.3
C8-C9-C15	110.1
C10-C9-C15	112.1

### CCO[C@]1(NC)CC[C@H]2[C@@H](N(C)COC)CCS[C@H]2C1

bond	length (Å)
C1-C2	1.511
C2-O3	1.413
O3-C4	1.436
C4-N5	1.449
N5-C6	1.453
C4-C7	1.532
C7-C8	1.527
C8-C9	1.523
C9-C10	1.535
C10-N11	1.474
N11-C12	1.454
N11-C13	1.433
C13-O14	1.406
O14-C15	1.409
C10-C16	1.529
C16-C17	1.521
C17-S18	1.803
S18-C19	1.822
C19-C20	1.529
C20-C4	1.529
C19-C9	1.532

angle	value (degrees)
C1-C2-O3	107.5
C2-O3-C4	116.1
O3-C4-N5	110.6
O3-C4-C7	108.7
O3-C4-C20	102.2
N5-C4-C7	114.5
N5-C4-C20	110.1
C7-C4-C20	110.0
C4-N5-C6	120.4
C4-C7-C8	113.1
C7-C8-C9	110.5
C8-C9-C10	115.6
C8-C9-C19	110.9
C10-C9-C19	111.8